Isomers (calculated, gas phase, 298.15 K, machine-learned potential, ±1.1 kJ/mol)

C12H12N2O:

| isomer | relative enthalpy (kJ/mol) |
| --- | --- |
| CN(/C=C/C=O)Cc1ccc(C#N)cc1 | 0 |
| CN(/C=C\C=O)Cc1ccc(C#N)cc1 | 23 |

C9H19N5OP2S:

| isomer | relative enthalpy (kJ/mol) |
| --- | --- |
| CNC[P@](C)Sc1nnc([P@](C)CNC(C)=O)[nH]1 | 0 |
| CNC[P@](C)Sc1nnc([P@@](C)CNC(C)=O)[nH]1 | 1 |

C12H10N4O4:

| isomer | relative enthalpy (kJ/mol) |
| --- | --- |
| C#Cc1cc(NC(=O)[C@H](O)c2cnoc2)cn1/C=N/O | 0 |
| C#Cc1cc(NC(=O)[C@H](O)c2cnoc2)cn1/C=N\O | 1 |

C12H14N2OS:

| isomer | relative enthalpy (kJ/mol) |
| --- | --- |
| CN(/C=C/[S@](C)=O)Cc1ccc(C#N)cc1 | 0 |
| CN(/C=C\[S@](C)=O)Cc1ccc(C#N)cc1 | 14 |

C9H14O2S:

| isomer | relative enthalpy (kJ/mol) |
| --- | --- |
| CS[C@H](O)/C=C/C(=O)C1CCC1 | 0 |
| CS[C@H](O)/C=C\C(=O)C1CCC1 | 3 |

C7H13N:

| isomer | relative enthalpy (kJ/mol) |
| --- | --- |
| CC/C(=N\C)C1CC1 | 0 |
| CC/C(=N/C)C1CC1 | 5 |

C4H7NO:

| isomer | relative enthalpy (kJ/mol) |
| --- | --- |
| N[C@H]1C[C@@H]1C=O | 0 |
| N[C@H]1C[C@H]1C=O | 1 |

C11H18N8O:

| isomer | relative enthalpy (kJ/mol) |
| --- | --- |
| CC[C@H](C)C[C@H](c1nn[nH]c1NC(C)=O)n1ncnn1 | 0 |
| CC[C@H](C)C[C@@H](c1nn[nH]c1NC(C)=O)n1ncnn1 | 0 |